Calculated positions (bohr) and forces (hartree/bohr, ±0.00018), distorted molecules. Atoms in the order of the SMILES, hydrogens last

N#CC[C@H]1CC[C@@H]1Oc1ccccc1:

Energy above the relaxed shape: 0.0212 hartree

atom x y z Fx Fy Fz
N1 3.008 1.814 -7.374 -0.0354 -0.0151 0.0134
C2 1.017 1.025 -6.785 0.0264 0.0140 -0.0190
C3 -1.501 0.007 -6.116 0.0210 0.0211 0.0205
C4 -1.192 -1.805 -3.894 -0.0307 0.0127 0.0171
C5 0.715 -4.027 -3.818 -0.0286 0.0116 0.0085
C6 0.989 -3.477 -0.968 0.0121 -0.0068 0.0101
C7 -0.010 -0.767 -1.420 -0.0235 -0.0328 0.0045
O8 -1.762 0.240 0.314 0.0034 0.0107 0.0204
C9 -0.797 1.222 2.630 -0.0320 -0.0222 -0.0577
C10 -2.580 2.269 4.207 -0.0492 -0.0185 -0.0513
C11 -1.868 3.190 6.419 0.0000 0.0303 0.0654
C12 0.619 3.142 7.217 0.0463 -0.0127 -0.0179
C13 2.482 2.077 5.570 -0.0585 0.0111 0.0083
C14 1.664 1.099 3.224 0.0544 0.0024 0.0269
H15 -2.729 1.649 -5.655 0.0071 -0.0122 0.0019
H16 -2.307 -0.897 -7.697 -0.0074 -0.0118 -0.0211
H17 -3.142 -2.409 -3.353 0.0154 -0.0024 -0.0039
H18 -0.046 -5.829 -4.416 0.0039 -0.0030 -0.0003
H19 2.351 -3.494 -4.842 0.0189 -0.0002 -0.0101
H20 2.903 -3.673 -0.185 -0.0069 0.0003 -0.0009
H21 -0.342 -4.586 0.191 0.0044 0.0063 -0.0057
H22 1.434 0.538 -1.767 0.0261 0.0205 -0.0071
H23 -4.593 2.237 3.550 0.0229 0.0022 0.0087
H24 -3.223 4.022 7.734 0.0000 -0.0031 -0.0070
H25 1.236 3.909 9.021 -0.0055 -0.0016 -0.0034
H26 4.377 1.967 6.138 0.0225 -0.0008 0.0044
H27 3.124 0.246 2.073 -0.0069 0.0000 -0.0047

O=[N+]([O-])[C@H]1CO[C@H](OP(=O)(O)O)C1:

Energy above the relaxed shape: 0.0448 hartree

atom x y z Fx Fy Fz
O1 1.321 6.040 -2.931 0.0460 -0.0275 0.0176
N2 3.043 4.646 -1.997 -0.0309 0.0031 0.0091
O3 5.279 5.091 -1.692 -0.0038 0.0186 -0.0129
C4 2.267 2.135 -0.942 -0.0457 -0.0147 0.0007
C5 0.101 2.366 1.206 0.0555 0.0515 -0.0375
O6 -1.923 1.133 0.269 -0.0727 0.0195 0.0349
C7 -1.353 -0.589 -1.354 0.0380 -0.0345 -0.0894
O8 -0.255 -2.846 -0.238 0.0197 0.0175 -0.0435
P9 -1.410 -3.718 2.195 0.0097 -0.0292 0.1429
O10 -0.545 -2.656 4.697 -0.0033 -0.0047 -0.0516
O11 -0.989 -6.668 2.151 0.0059 -0.0074 -0.0066
O12 -4.316 -3.550 2.014 -0.0425 0.0208 -0.0139
C13 0.819 0.580 -3.020 0.0212 -0.0318 0.0453
H14 3.870 1.166 -0.120 0.0058 0.0055 -0.0085
H15 -0.304 4.368 1.327 -0.0066 0.0019 0.0077
H16 0.719 1.605 2.914 0.0109 -0.0141 0.0285
H17 -2.960 -1.243 -2.518 0.0042 0.0071 0.0125
H18 -0.523 -7.379 3.781 -0.0040 0.0117 -0.0103
H19 -5.041 -1.906 2.478 0.0115 -0.0182 -0.0029
H20 2.104 -0.942 -3.712 -0.0160 0.0158 -0.0049
H21 -0.009 1.814 -4.358 -0.0030 0.0092 -0.0173

CC(C)CC(=O)CS(C)(=O)=O:

Energy above the relaxed shape: 0.0146 hartree

atom x y z Fx Fy Fz
C1 2.593 -2.013 -2.785 -0.0085 -0.0229 0.0135
C2 1.085 -3.565 -0.795 0.0071 -0.0006 -0.0137
C3 0.001 -5.931 -2.013 -0.0057 -0.0034 -0.0019
C4 -1.020 -2.027 0.342 0.0064 0.0193 -0.0119
C5 -0.204 0.080 2.011 0.0790 0.0014 0.0300
O6 2.057 0.303 2.806 -0.0643 -0.0052 -0.0239
C7 -2.090 2.002 2.820 -0.0007 0.0097 -0.0014
S8 -1.964 4.662 0.724 -0.0615 0.0298 0.0293
C9 0.899 6.091 1.342 0.0025 0.0378 0.0323
O10 -2.009 3.729 -1.783 0.0066 -0.0095 -0.0230
O11 -4.013 6.378 1.515 0.0373 -0.0265 -0.0095
H12 3.374 -0.374 -1.898 0.0074 0.0104 0.0013
H13 1.353 -1.474 -4.312 -0.0049 0.0040 -0.0042
H14 4.078 -3.197 -3.589 0.0014 0.0031 0.0021
H15 2.317 -4.146 0.750 0.0043 0.0015 -0.0016
H16 -1.019 -7.071 -0.640 -0.0006 -0.0012 0.0024
H17 1.492 -7.117 -2.791 0.0005 0.0009 -0.0019
H18 -1.355 -5.494 -3.525 0.0055 0.0014 0.0022
H19 -2.190 -1.172 -1.122 -0.0033 -0.0003 -0.0036
H20 -2.248 -3.157 1.454 -0.0149 -0.0147 0.0123
H21 -4.017 1.319 2.691 -0.0038 0.0017 -0.0009
H22 -1.692 2.763 4.682 0.0006 -0.0034 0.0027
H23 2.421 4.853 1.114 0.0206 -0.0238 -0.0067
H24 0.988 6.817 3.364 -0.0070 -0.0076 -0.0276
H25 1.088 7.652 0.000 -0.0038 -0.0019 0.0036

O=C(S)C1CC1:

Energy above the relaxed shape: 0.0936 hartree

atom x y z Fx Fy Fz
O1 0.320 -3.601 -0.460 0.0767 -0.0907 -0.0932
C2 -0.586 -2.129 0.793 -0.0648 0.1000 0.0645
S3 -2.734 -3.289 3.159 -0.0345 0.1843 0.0576
C4 -0.343 0.754 0.464 -0.0376 0.0063 0.0408
C5 0.055 1.881 -2.380 0.0052 0.1110 0.1750
C6 2.152 1.761 -0.102 -0.0223 0.0406 -0.0391
H7 -2.428 -5.354 2.648 0.0281 -0.1695 -0.0451
H8 -1.559 1.800 1.965 0.0203 -0.0155 -0.0350
H9 -1.157 3.603 -2.326 0.0163 -0.0185 -0.0172
H10 -0.110 0.446 -3.431 -0.0059 -0.0990 -0.0952
H11 2.967 3.571 0.682 -0.0159 -0.0270 -0.0102
H12 3.367 0.325 -0.631 0.0344 -0.0219 -0.0028

C=C[C@H](OC/C=C\C1CCC1)B(O)O:

Energy above the relaxed shape: 0.0887 hartree

atom x y z Fx Fy Fz
C1 2.114 3.454 2.349 0.0070 0.0482 -0.0435
C2 2.171 1.350 3.589 -0.0272 -0.0272 0.1012
C3 2.731 -1.205 2.644 0.0059 -0.0078 0.0040
O4 1.049 -3.124 3.574 0.0142 0.0059 -0.0037
C5 -1.363 -2.953 2.491 -0.0469 0.0437 0.0300
C6 -1.480 -3.692 -0.196 -0.0072 0.0208 -0.0459
C7 -1.980 -2.245 -2.346 0.0072 -0.0283 0.0892
C8 -2.586 0.463 -2.376 0.0692 -0.0035 0.0425
C9 -0.942 1.997 -4.318 -0.0762 0.0197 -0.0063
C10 -3.567 3.553 -4.577 0.0221 0.0312 -0.0434
C11 -4.901 1.349 -3.462 -0.1114 -0.0026 -0.0216
B12 5.467 -2.039 3.412 0.0397 -0.0585 0.0240
O13 7.653 -0.718 3.401 -0.0417 0.1132 -0.0317
O14 6.018 -4.515 4.237 -0.0645 0.0075 -0.0113
H15 1.737 5.288 3.187 0.0007 -0.0053 0.0036
H16 2.545 3.560 0.301 -0.0046 -0.0053 0.0128
H17 1.685 1.398 5.890 0.0138 -0.0010 -0.0638
H18 2.706 -1.126 0.606 -0.0033 -0.0032 -0.0140
H19 -2.108 -0.857 2.759 0.0129 -0.0391 -0.0061
H20 -2.639 -4.134 3.762 0.0163 0.0108 -0.0208
H21 -1.056 -5.641 -0.537 0.0028 -0.0101 -0.0021
H22 -1.945 -3.316 -4.009 -0.0014 -0.0059 -0.0286
H23 -2.407 1.471 -0.485 0.0053 -0.0202 -0.0184
H24 0.622 3.136 -3.879 0.0238 0.0051 0.0112
H25 -0.843 1.086 -6.109 0.0127 -0.0157 -0.0094
H26 -4.081 4.416 -6.477 0.0042 -0.0197 0.0195
H27 -3.547 5.156 -3.361 0.0007 0.0106 0.0168
H28 -5.738 0.029 -4.942 0.0148 0.0146 0.0141
H29 -6.649 1.773 -2.147 0.0367 -0.0086 -0.0211
H30 6.978 1.248 2.896 0.0374 -0.0806 0.0219
H31 4.303 -5.358 4.288 0.0369 0.0112 0.0008

COC(F)(CC1CCC1)OC:

Energy above the relaxed shape: 0.0137 hartree

atom x y z Fx Fy Fz
C1 -3.237 4.803 1.286 0.0000 0.0287 -0.0065
O2 -1.515 3.274 -0.009 0.0175 -0.0199 -0.0088
C3 0.421 2.198 1.413 -0.0295 0.0402 -0.0125
F4 1.921 4.251 2.188 0.0024 -0.0086 0.0091
C5 1.998 0.597 -0.275 -0.0200 -0.0216 0.0067
C6 0.576 -1.751 -1.103 0.0102 -0.0057 -0.0224
C7 2.043 -3.611 -2.900 -0.0103 0.0001 0.0050
C8 -0.501 -4.180 -4.242 0.0171 0.0553 -0.0409
C9 -1.496 -1.564 -3.163 -0.0104 -0.0254 0.0119
O10 -0.688 1.089 3.484 0.0017 0.0039 -0.0091
C11 1.045 0.066 5.193 -0.0014 0.0032 0.0228
H12 -4.427 5.693 -0.193 0.0075 -0.0063 0.0113
H13 -4.362 3.733 2.554 -0.0129 -0.0105 0.0105
H14 -2.272 6.295 2.377 -0.0030 -0.0048 -0.0059
H15 2.579 1.662 -1.877 0.0030 0.0119 -0.0120
H16 3.643 0.080 0.755 0.0174 -0.0060 0.0087
H17 -0.216 -2.783 0.457 0.0007 -0.0045 0.0109
H18 3.019 -5.217 -2.056 0.0011 0.0022 0.0008
H19 3.350 -2.578 -4.131 -0.0036 -0.0015 0.0024
H20 -0.506 -4.372 -6.378 0.0022 0.0021 0.0260
H21 -1.479 -5.676 -3.488 -0.0208 -0.0368 0.0211
H22 -3.507 -1.439 -2.512 0.0192 0.0003 -0.0076
H23 -1.035 -0.064 -4.423 -0.0008 0.0127 -0.0115
H24 2.460 1.449 5.671 0.0067 0.0045 0.0024
H25 1.941 -1.592 4.479 0.0065 -0.0144 -0.0073
H26 0.027 -0.422 6.921 -0.0005 0.0007 -0.0051

C=C/C=C(\OC)C(=O)N(C)C:

Energy above the relaxed shape: 0.0058 hartree

atom x y z Fx Fy Fz
C1 -2.624 -2.277 -7.225 -0.0242 0.0279 0.0642
C2 -1.077 -2.062 -5.233 -0.0015 0.0008 0.0013
C3 -1.889 -1.052 -2.823 0.0002 -0.0001 0.0000
C4 -0.376 -0.789 -0.806 -0.0003 0.0002 0.0003
O5 2.137 -1.396 -0.937 0.0002 0.0000 0.0000
C6 2.937 -3.107 0.983 0.0004 0.0003 0.0000
C7 -1.413 0.270 1.619 0.0000 -0.0002 0.0001
O8 -3.452 -0.452 2.432 0.0002 0.0001 -0.0002
N9 0.049 1.981 2.865 -0.0001 0.0002 0.0002
C10 -0.836 2.914 5.281 0.0003 0.0003 0.0003
C11 2.045 3.446 1.691 -0.0001 0.0002 -0.0009
H12 -2.023 -2.983 -8.856 0.0247 -0.0290 -0.0668
H13 -4.580 -1.689 -7.111 0.0002 0.0004 0.0012
H14 0.873 -2.654 -5.380 0.0004 -0.0002 -0.0002
H15 -3.833 -0.456 -2.604 0.0002 -0.0001 -0.0001
H16 4.952 -3.381 0.708 -0.0001 0.0000 0.0000
H17 1.955 -4.907 0.794 -0.0003 -0.0002 0.0000
H18 2.594 -2.331 2.861 0.0000 0.0000 0.0001
H19 0.789 3.277 6.494 -0.0003 -0.0001 -0.0002
H20 -2.058 1.511 6.138 -0.0001 -0.0002 0.0001
H21 -1.902 4.668 5.058 0.0001 -0.0001 -0.0001
H22 1.588 5.453 1.831 -0.0001 -0.0001 0.0000
H23 3.846 3.124 2.639 0.0002 -0.0001 0.0002
H24 2.247 2.954 -0.286 0.0000 0.0000 0.0004

COC(CCO)(OC)[N+](=O)[O-]:

Energy above the relaxed shape: 0.0144 hartree

atom x y z Fx Fy Fz
C1 1.279 0.685 -4.016 0.0006 0.0000 0.0008
O2 1.599 1.060 -1.367 0.0008 0.0014 -0.0013
C3 -0.410 0.550 0.167 -0.0042 -0.0052 0.0029
C4 -1.785 -1.918 -0.299 0.0008 -0.0007 0.0002
C5 -0.063 -4.190 0.116 -0.0008 -0.0005 -0.0008
O6 0.352 -4.720 2.696 0.0001 -0.0002 0.0002
O7 0.352 0.643 2.639 0.0022 -0.0003 0.0020
C8 1.723 2.861 3.363 0.0000 -0.0010 -0.0008
N9 -2.415 2.770 -0.166 -0.0312 -0.1203 0.0888
O10 -4.369 2.547 1.030 -0.0130 -0.0084 0.0121
O11 -1.909 4.404 -1.415 0.0451 0.1341 -0.1045
H12 -0.409 1.632 -4.707 -0.0003 -0.0002 -0.0005
H13 1.215 -1.322 -4.470 -0.0003 0.0000 -0.0001
H14 2.928 1.528 -4.892 -0.0001 0.0001 -0.0001
H15 -3.387 -2.012 0.983 0.0003 0.0004 -0.0002
H16 -2.516 -1.915 -2.227 0.0001 -0.0002 0.0004
H17 1.731 -3.912 -0.877 0.0003 -0.0001 0.0000
H18 -0.967 -5.861 -0.675 0.0003 0.0002 0.0001
H19 0.847 -3.161 3.485 0.0000 0.0003 0.0001
H20 3.496 2.990 2.337 -0.0002 0.0000 0.0001
H21 2.070 2.654 5.371 -0.0001 0.0002 0.0002
H22 0.596 4.550 3.027 -0.0003 0.0004 0.0004